Calculated enthalpies of homolysis (isolated molecules, 298.15 K, machine-learned potential, ±0.02 eV)

CN(C)c1cc2ccc(S(C)(=O)=O)cc2o1:

bond: radicals formed; enthalpy of homolysis (eV)
C-N: [CH3] + C[N]c1cc2ccc(S(C)(=O)=O)cc2o1; 2.798
C-S: CN(C)c1cc2ccc([S](=O)=O)cc2o1 + [CH3]; 3.093
C-S: CN(C)c1cc2cc[c]cc2o1 + C[S](=O)=O; 3.694
C-H: [CH2]N(C)c1cc2ccc(S(C)(=O)=O)cc2o1 + [H]; 3.996
C-H: [CH2]S(=O)(=O)c1ccc2cc(N(C)C)oc2c1 + [H]; 4.500
C-N: C[N]C + CS(=O)(=O)c1ccc2c[c]oc2c1; 4.679
C-H: CN(C)c1cc2[c]cc(S(C)(=O)=O)cc2o1 + [H]; 4.936
C-H: CN(C)c1cc2c[c]c(S(C)(=O)=O)cc2o1 + [H]; 4.971
C-H: CN(C)c1cc2ccc(S(C)(=O)=O)[c]c2o1 + [H]; 5.058
C-H: CN(C)c1[c]c2ccc(S(C)(=O)=O)cc2o1 + [H]; 5.243

CN(C)c1cc2ccc(S)cc2o1:

C-N: [CH3] + C[N]c1cc2ccc(S)cc2o1; 2.665
S-H: CN(C)c1cc2ccc([S])cc2o1 + [H]; 3.305
C-S: CN(C)c1cc2cc[c]cc2o1 + [SH]; 3.803
C-H: [CH2]N(C)c1cc2ccc(S)cc2o1 + [H]; 3.992
C-N: C[N]C + Sc1ccc2c[c]oc2c1; 4.617
C-H: CN(C)c1cc2c[c]c(S)cc2o1 + [H]; 4.906
C-H: CN(C)c1cc2[c]cc(S)cc2o1 + [H]; 4.911
C-H: CN(C)c1cc2ccc(S)[c]c2o1 + [H]; 5.011
C-H: CN(C)c1[c]c2ccc(S)cc2o1 + [H]; 5.232

CN(C)c1cc2ccccc2o1:

C-N: [CH3] + C[N]c1cc2ccccc2o1; 2.701
C-H: [CH2]N(C)c1cc2ccccc2o1 + [H]; 4.027
C-N: C[N]C + [c]1cc2ccccc2o1; 4.603
C-H: CN(C)c1cc2c[c]ccc2o1 + [H]; 4.896
C-H: CN(C)c1cc2cc[c]cc2o1 + [H]; 4.907
C-H: CN(C)c1cc2[c]cccc2o1 + [H]; 4.911
C-H: CN(C)c1cc2ccc[c]c2o1 + [H]; 4.973
C-H: CN(C)c1[c]c2ccccc2o1 + [H]; 5.226

CN(C)c1ccc2cc(C#N)oc2c1:

C-N: [CH3] + C[N]c1ccc2cc(C#N)oc2c1; 3.001
C-H: [CH2]N(C)c1ccc2cc(C#N)oc2c1 + [H]; 3.917
C-N: C[N]C + N#Cc1cc2cc[c]cc2o1; 4.149
C-H: CN(C)c1[c]cc2cc(C#N)oc2c1 + [H]; 4.846
C-H: CN(C)c1c[c]c2cc(C#N)oc2c1 + [H]; 4.922
C-H: CN(C)c1[c]c2oc(C#N)cc2cc1 + [H]; 4.969
C-H: CN(C)c1ccc2[c]c(C#N)oc2c1 + [H]; 5.236
C-C: CN(C)c1ccc2c[c]oc2c1 + [C]#N; 6.030

CN(C)c1ccc2cc(C(=O)O)oc2c1:

C-N: [CH3] + C[N]c1ccc2cc(C(=O)O)oc2c1; 2.976
C-H: [CH2]N(C)c1ccc2cc(C(=O)O)oc2c1 + [H]; 3.912
C-N: C[N]C + O=C(O)c1cc2cc[c]cc2o1; 4.130
C-O: CN(C)c1ccc2cc([C]=O)oc2c1 + [OH]; 4.687
O-H: CN(C)c1ccc2cc(C([O])=O)oc2c1 + [H]; 4.771
C-H: CN(C)c1[c]cc2cc(C(=O)O)oc2c1 + [H]; 4.840
C-C: CN(C)c1ccc2c[c]oc2c1 + O=[C]O; 4.896
C-H: CN(C)c1c[c]c2cc(C(=O)O)oc2c1 + [H]; 4.914
C-H: CN(C)c1[c]c2oc(C(=O)O)cc2cc1 + [H]; 4.962
C-H: CN(C)c1ccc2[c]c(C(=O)O)oc2c1 + [H]; 5.230

CN(C)c1ccc2cc(Cl)oc2c1:

C-N: [CH3] + C[N]c1ccc2cc(Cl)oc2c1; 2.937
C-H: [CH2]N(C)c1ccc2cc(Cl)oc2c1 + [H]; 3.907
C-N: C[N]C + Clc1cc2cc[c]cc2o1; 4.093
C-Cl: CN(C)c1ccc2c[c]oc2c1 + [Cl]; 4.401
C-H: CN(C)c1[c]cc2cc(Cl)oc2c1 + [H]; 4.838
C-H: CN(C)c1c[c]c2cc(Cl)oc2c1 + [H]; 4.911
C-H: CN(C)c1[c]c2oc(Cl)cc2cc1 + [H]; 4.954
C-H: CN(C)c1ccc2[c]c(Cl)oc2c1 + [H]; 5.252

CN(C)c1ccc2cc(N(C)C)oc2c1:

C-N: C[N]c1cc2ccc(N(C)C)cc2o1 + [CH3]; 2.576
C-N: [CH3] + C[N]c1ccc2cc(N(C)C)oc2c1; 2.836
C-H: [CH2]N(C)c1ccc2cc(N(C)C)oc2c1 + [H]; 3.894
C-H: [CH2]N(C)c1cc2ccc(N(C)C)cc2o1 + [H]; 3.994
C-N: C[N]C + CN(C)c1cc2cc[c]cc2o1; 4.055
C-N: CN(C)c1ccc2c[c]oc2c1 + C[N]C; 4.579
C-H: CN(C)c1[c]cc2cc(N(C)C)oc2c1 + [H]; 4.837
C-H: CN(C)c1c[c]c2cc(N(C)C)oc2c1 + [H]; 4.897
C-H: CN(C)c1[c]c2oc(N(C)C)cc2cc1 + [H]; 4.935
C-H: CN(C)c1ccc2[c]c(N(C)C)oc2c1 + [H]; 5.219

CN(C)c1ccc2cc(N)oc2c1:

C-N: [CH3] + C[N]c1ccc2cc(N)oc2c1; 2.836
N-H: CN(C)c1ccc2cc([NH])oc2c1 + [H]; 3.303
C-H: [CH2]N(C)c1ccc2cc(N)oc2c1 + [H]; 3.887
C-N: C[N]C + Nc1cc2cc[c]cc2o1; 4.045
C-H: CN(C)c1[c]cc2cc(N)oc2c1 + [H]; 4.830
C-N: CN(C)c1ccc2c[c]oc2c1 + [NH2]; 4.855
C-H: CN(C)c1c[c]c2cc(N)oc2c1 + [H]; 4.896
C-H: CN(C)c1[c]c2oc(N)cc2cc1 + [H]; 4.930
C-H: CN(C)c1ccc2[c]c(N)oc2c1 + [H]; 5.230